**Conformers, computed (isolated molecules, atoms numbered as in the SMILES, hydrogens last, ±0.4 kJ/mol)**

CC(=O)N[C@]1(Cc2ccc3ccncc3c2)CCCC[C@@H](Br)S1:

| conformer | shape | energy above the lowest (kJ/mol) |
| --- | --- | --- |
| 1 | C1-C2-N4-C5 -171°; C2-N4-C5-C6 58°; N4-C5-C6-C7 54°; C5-C6-C7-C8 89° | 0.0 |
| 2 | C1-C2-N4-C5 180°; C2-N4-C5-C6 64°; N4-C5-C6-C7 179°; C5-C6-C7-C8 85° | 3.7 |
| 3 | C1-C2-N4-C5 -177°; C2-N4-C5-C6 66°; N4-C5-C6-C7 -168°; C5-C6-C7-C8 92° | 4.3 |
| 4 | C1-C2-N4-C5 -179°; C2-N4-C5-C6 -54°; N4-C5-C6-C7 -55°; C5-C6-C7-C8 -90° | 7.8 |
| 5 | C1-C2-N4-C5 170°; C2-N4-C5-C6 -177°; N4-C5-C6-C7 49°; C5-C6-C7-C8 -155° | 10.7 |

CC(=O)N[C@]1(Cc2conn2)C[C@H](CO)CO1:

| conformer | shape | energy above the lowest (kJ/mol) |
| --- | --- | --- |
| 1 | C1-C2-N4-C5 175°; C2-N4-C5-C6 179°; N4-C5-C6-C7 61°; C5-C6-C7-C8 98°; C12-C13-C14-O15 -44°; hydrogen bond N4-H···N11 2.21 Å; hydrogen bond O15-H···O3 1.92 Å | 0.0 |
| 2 | C1-C2-N4-C5 174°; C2-N4-C5-C6 174°; N4-C5-C6-C7 62°; C5-C6-C7-C8 100°; C12-C13-C14-O15 -66°; hydrogen bond N4-H···N11 2.19 Å; hydrogen bond O15-H···O3 1.89 Å | 0.8 |
| 3 | C1-C2-N4-C5 177°; C2-N4-C5-C6 -179°; N4-C5-C6-C7 -56°; C5-C6-C7-C8 -105°; C12-C13-C14-O15 -45°; hydrogen bond N4-H···N11 2.26 Å; hydrogen bond O15-H···O3 1.93 Å | 3.3 |
| 4 | C1-C2-N4-C5 -179°; C2-N4-C5-C6 69°; N4-C5-C6-C7 179°; C5-C6-C7-C8 -81°; C12-C13-C14-O15 -176° | 9.1 |
| 5 | C1-C2-N4-C5 179°; C2-N4-C5-C6 70°; N4-C5-C6-C7 -175°; C5-C6-C7-C8 102°; C12-C13-C14-O15 -58° | 14.2 |